Proton affinities (computed, isolated molecules, 298.15 K, from a machine-learned potential, ±1.9 kJ/mol)

O=C(O)C1COOO1:

ion formed	atom	proton affinity (kJ/mol)
OC(=[OH+])C1COOO1	O	784
O=C([OH2+])C1COOO1	O	700

N#Cc1nc(Br)cs1:

ion formed	atom	proton affinity (kJ/mol)
N#Cc1[nH+]c(Br)cs1	N	830
[NH+]#Cc1nc(Br)cs1	N	771

C#CCNCC=C:

ion formed	atom	proton affinity (kJ/mol)
C#CC[NH2+]CC=C	N	926

C=Cc1ccc(S)nn1:

ion formed	atom	proton affinity (kJ/mol)
C=Cc1ccc(S)n[nH+]1	N	935
C=Cc1ccc(S)[nH+]n1	N	924
C=Cc1ccc([SH2+])nn1	S	763

O=C1NCC1C1CC1:

ion formed	atom	proton affinity (kJ/mol)
[OH+]=C1NCC1C1CC1	O	876